# Computed conformers (isolated molecules, atoms numbered as in the SMILES, hydrogens last, machine-learned potential, ±0.004 eV)

## OB(O)[C@H]1C[C@H]2CCC[C@H]2CS1

conformer	shape	energy above the lowest (eV)
1	H13-O1-B2-O3 0°; O1-B2-O3-H14 180°; O1-B2-C4-C5 84°; B2 on C4 equatorial; C7 on C6 equatorial; C9 on C10 axial	0.000
2	H13-O1-B2-O3 179°; O1-B2-O3-H14 -177°; O1-B2-C4-C5 16°; B2 on C4 equatorial; C7 on C6 equatorial; C9 on C10 axial	0.087
3	H13-O1-B2-O3 179°; O1-B2-O3-H14 -179°; O1-B2-C4-C5 -86°; B2 on C4 equatorial; C7 on C6 equatorial; C9 on C10 axial	0.105
4	H13-O1-B2-O3 3°; O1-B2-O3-H14 -4°; O1-B2-C4-C5 -19°	0.259
5	H13-O1-B2-O3 -4°; O1-B2-O3-H14 4°; O1-B2-C4-C5 154°	0.280

## OB(O)[C@H]1C[C@@H]2CCC[C@H]2CS1

conformer	shape	energy above the lowest (eV)
1	H13-O1-B2-O3 -179°; O1-B2-O3-H14 -1°; O1-B2-C4-C5 -146°; B2 on C4 axial; C7 on C6 equatorial; C9 on C10 equatorial	0.000
2	H13-O1-B2-O3 2°; O1-B2-O3-H14 -5°; O1-B2-C4-C5 -45°; B2 on C4 axial; C7 on C6 equatorial; C9 on C10 equatorial	0.274